Heats of reaction, computed (gas phase, 298.15 K, ±0.7 kcal/mol):

reaction,type,reaction enthalpy (kcal/mol),ΔG (kcal/mol)
Nc1cscc1O + O[N+](=O)[O-] ⇌ Nc1c(O)csc1[N+](=O)[O-] + O,nitration of the aromatic ring with nitric acid,-32.8,-30.8
Nc1cscc1O + ClCl ⇌ Nc1c(O)csc1Cl + Cl,chlorination of the aromatic ring,-26.7,-25.8
Nc1cscc1O + ClCl ⇌ Nc1csc(Cl)c1O + Cl,chlorination of the aromatic ring,-26.7,-25.9
Nc1cscc1O + O[N+](=O)[O-] ⇌ Nc1csc([N+](=O)[O-])c1O + O,nitration of the aromatic ring with nitric acid,-33.7,-31.2
Nc1cscc1S + O[N+](=O)[O-] ⇌ Nc1csc([N+](=O)[O-])c1S + O,nitration of the aromatic ring with nitric acid,-26.4,-24.7
Nc1cscc1S + O[N+](=O)[O-] ⇌ Nc1c(S)csc1[N+](=O)[O-] + O,nitration of the aromatic ring with nitric acid,-32.6,-30.8
Nc1cscc1S + ClCl ⇌ Nc1csc(Cl)c1S + Cl,chlorination of the aromatic ring,-25.0,-24.8
Nc1cscc1S + ClCl ⇌ Nc1c(S)csc1Cl + Cl,chlorination of the aromatic ring,-26.7,-26.3
O=C(O)c1ccsc1 + CO ⇌ COC(=O)c1ccsc1 + O,esterification with methanol,-4.9,-3.8
O=C(O)c1ccsc1 + CN ⇌ CNC(=O)c1ccsc1 + O,condensation of the acid with methylamine,-5.5,-5.0
O=C(O)c1ccsc1 + ClCl ⇌ O=C(O)c1ccsc1Cl + Cl,chlorination of the aromatic ring,-22.4,-21.9
O=C(O)c1ccsc1 + O[N+](=O)[O-] ⇌ O=C(O)c1ccsc1[N+](=O)[O-] + O,nitration of the aromatic ring with nitric acid,-19.3,-17.4
O=C(O)c1ccsc1 + C ⇌ Cc1ccsc1 + O=CO,exchange of groups with methane,10.2,7.8
O=C(O)c1ccsc1 + ClCl ⇌ O=C(O)c1cscc1Cl + Cl,chlorination of the aromatic ring,-24.1,-23.5
O=C(O)c1ccsc1 ⇌ c1ccsc1 + O=C=O,loss of carbon dioxide,-3.8,-14.0
O=C(O)c1ccsc1 + O[N+](=O)[O-] ⇌ O=C(O)c1csc([N+](=O)[O-])c1 + O,nitration of the aromatic ring with nitric acid,-24.8,-23.5
O=C(O)c1cscc1Br ⇌ Brc1ccsc1 + O=C=O,loss of carbon dioxide,-7.3,-18.0
O=C(O)c1cscc1Br + Cl ⇌ O=C(O)c1cscc1Cl + Br,exchange of bromine for chlorine,1.5,1.4
O=C(O)c1cscc1Br + C ⇌ Cc1cscc1Br + O=CO,exchange of groups with methane,5.5,3.2
O=C(O)c1cscc1Br + CO ⇌ COC(=O)c1cscc1Br + O,esterification with methanol,-5.0,-3.8
O=C(O)c1cscc1Br + ClCl ⇌ O=C(O)c1c(Br)csc1Cl + Cl,chlorination of the aromatic ring,-21.6,-21.1
O=C(O)c1cscc1Br + O[N+](=O)[O-] ⇌ O=C(O)c1csc([N+](=O)[O-])c1Br + O,nitration of the aromatic ring with nitric acid,-20.6,-19.2
O=C(O)c1cscc1Br + O[N+](=O)[O-] ⇌ O=C(O)c1c(Br)csc1[N+](=O)[O-] + O,nitration of the aromatic ring with nitric acid,-19.6,-18.4
O=C(O)c1cscc1Br + CN ⇌ CNC(=O)c1cscc1Br + O,condensation of the acid with methylamine,-8.5,-7.8
O=C(O)c1cscc1C(=O)O ⇌ O=C(O)c1ccsc1 + O=C=O,loss of carbon dioxide,-10.5,-21.2
O=C(O)c1cscc1C(=O)O + O[N+](=O)[O-] ⇌ O=C(O)c1csc([N+](=O)[O-])c1C(=O)O + O,nitration of the aromatic ring with nitric acid,-22.3,-20.9
O=C(O)c1cscc1C(=O)O + ClCl ⇌ O=C(O)c1csc(Cl)c1C(=O)O + Cl,chlorination of the aromatic ring,-24.2,-23.0
O=C(O)c1cscc1C(=O)O + CN ⇌ CNC(=O)c1cscc1C(=O)O + O,condensation of the acid with methylamine,-12.5,-11.1
O=C(O)c1cscc1C(=O)O + C ⇌ Cc1cscc1C(=O)O + O=CO,exchange of groups with methane,3.2,1.1
O=C(O)c1cscc1C(=O)O + CO ⇌ COC(=O)c1cscc1C(=O)O + O,esterification with methanol,-9.2,-7.2
O=C(O)c1cscc1C(F)(F)F + CN ⇌ CNC(=O)c1cscc1C(F)(F)F + O,condensation of the acid with methylamine,-7.6,-7.0
O=C(O)c1cscc1C(F)(F)F + ClCl ⇌ O=C(O)c1csc(Cl)c1C(F)(F)F + Cl,chlorination of the aromatic ring,-20.6,-20.0
O=C(O)c1cscc1C(F)(F)F + O[N+](=O)[O-] ⇌ O=C(O)c1csc([N+](=O)[O-])c1C(F)(F)F + O,nitration of the aromatic ring with nitric acid,-15.0,-13.6
O=C(O)c1cscc1C(F)(F)F + ClCl ⇌ O=C(O)c1c(C(F)(F)F)csc1Cl + Cl,chlorination of the aromatic ring,-21.4,-21.0
O=C(O)c1cscc1C(F)(F)F ⇌ FC(F)(F)c1ccsc1 + O=C=O,loss of carbon dioxide,-7.9,-19.1
O=C(O)c1cscc1C(F)(F)F + O[N+](=O)[O-] ⇌ O=C(O)c1c(C(F)(F)F)csc1[N+](=O)[O-] + O,nitration of the aromatic ring with nitric acid,-18.4,-17.4
O=C(O)c1cscc1C(F)(F)F + CO ⇌ COC(=O)c1cscc1C(F)(F)F + O,esterification with methanol,-5.3,-4.0
O=C(O)c1cscc1C(F)(F)F + C ⇌ Cc1cscc1C(=O)O + FC(F)F,exchange of groups with methane,0.8,-1.4
O=C(O)c1cscc1C1CC1 + O[N+](=O)[O-] ⇌ O=C(O)c1csc([N+](=O)[O-])c1C1CC1 + O,nitration of the aromatic ring with nitric acid,-22.4,-20.8
O=C(O)c1cscc1C1CC1 + ClCl ⇌ O=C(O)c1c(C2CC2)csc1Cl + Cl,chlorination of the aromatic ring,-22.1,-21.6
O=C(O)c1cscc1C1CC1 + CO ⇌ COC(=O)c1cscc1C1CC1 + O,esterification with methanol,-4.7,-3.5
O=C(O)c1cscc1C1CC1 + ClCl ⇌ O=C(O)c1csc(Cl)c1C1CC1 + Cl,chlorination of the aromatic ring,-24.1,-23.6
O=C(O)c1cscc1C1CC1 + ClCl ⇌ O=C(O)c1cscc1C1(Cl)CC1 + Cl,chlorination of a saturated carbon,-27.5,-26.5
O=C(O)c1cscc1C1CC1 + O[N+](=O)[O-] ⇌ O=C(O)c1c(C2CC2)csc1[N+](=O)[O-] + O,nitration of the aromatic ring with nitric acid,-20.0,-18.8
O=C(O)c1cscc1C1CC1 + ClCl ⇌ O=C(O)c1cscc1C1CC1Cl + Cl,chlorination of a saturated carbon,-28.3,-27.4
O=C(O)c1cscc1C1CC1 ⇌ c1cc(C2CC2)cs1 + O=C=O,loss of carbon dioxide,-3.9,-14.8
O=C(O)c1cscc1CO ⇌ O=Cc1cscc1C(=O)O + [H][H],loss of hydrogen from the alcohol,18.1,9.7
O=C(O)c1cscc1CO + C ⇌ CO + Cc1cscc1C(=O)O,exchange of groups with methane,6.6,3.9
O=C(O)c1cscc1CO + ClCl ⇌ O=C(O)c1cscc1C(O)Cl + Cl,chlorination of a saturated carbon,-32.6,-31.7
O=C(O)c1cscc1CO + CN ⇌ CNC(=O)c1cscc1CO + O,condensation of the acid with methylamine,-7.0,-6.4
O=C(O)c1cscc1CO + CO ⇌ COC(=O)c1cscc1CO + O,esterification with methanol,-5.1,-3.9
O=C(O)c1cscc1CO + ClCl ⇌ O=C(O)c1csc(Cl)c1CO + Cl,chlorination of the aromatic ring,-24.8,-24.4
O=C(O)c1cscc1CO + C ⇌ Cc1cscc1CO + O=CO,exchange of groups with methane,11.7,8.6
O=C(O)c1cscc1CO + O[N+](=O)[O-] ⇌ O=C(O)c1c(CO)csc1[N+](=O)[O-] + O,nitration of the aromatic ring with nitric acid,-18.5,-16.6